Computed bond lengths and angles (gas phase, atoms numbered as in the SMILES, hydrogens last)

**COCC/C(=N/O)c1ccccc1**

| bond | length (Å) |
| --- | --- |
| C1-O2 | 1.408 |
| O2-C3 | 1.408 |
| C3-C4 | 1.516 |
| C4-C5 | 1.502 |
| C5=N6 | 1.279 |
| N6-O7 | 1.405 |
| C5-C8 | 1.483 |
| C8:C9 | 1.395 |
| C9:C10 | 1.389 |
| C10:C11 | 1.392 |
| C11:C12 | 1.390 |
| C12:C13 | 1.391 |
| C13:C8 | 1.395 |

| angle | value (degrees) |
| --- | --- |
| C1-O2-C3 | 111.6 |
| O2-C3-C4 | 108.2 |
| C3-C4-C5 | 111.7 |
| C4-C5-N6 | 115.9 |
| C4-C5-C8 | 118.6 |
| N6-C5-C8 | 125.4 |
| C5-N6-O7 | 112.2 |
| C5-C8-C9 | 120.7 |
| C5-C8-C13 | 119.9 |
| C9-C8-C13 | 119.4 |
| C8-C9-C10 | 120.2 |
| C9-C10-C11 | 120.3 |
| C10-C11-C12 | 119.8 |
| C11-C12-C13 | 120.0 |

**CN(C)[C@H](O)/C=C\Br**

| bond | length (Å) |
| --- | --- |
| C1-N2 | 1.453 |
| N2-C3 | 1.456 |
| N2-C4 | 1.454 |
| C4-O5 | 1.410 |
| C4-C6 | 1.501 |
| C6=C7 | 1.328 |
| C7-Br8 | 1.889 |

| angle | value (degrees) |
| --- | --- |
| C1-N2-C3 | 110.9 |
| C1-N2-C4 | 112.3 |
| C3-N2-C4 | 113.6 |
| N2-C4-O5 | 109.4 |
| N2-C4-C6 | 114.8 |
| O5-C4-C6 | 105.9 |
| C4-C6-C7 | 126.9 |
| C6-C7-Br8 | 124.6 |

**C1C[C@H]2CN[C@@H](S[C@]34CC[C@H]3O4)S[C@@H]2O1**

| bond | length (Å) |
| --- | --- |
| C1-C2 | 1.536 |
| C2-C3 | 1.524 |
| C3-C4 | 1.517 |
| C4-N5 | 1.465 |
| N5-C6 | 1.434 |
| C6-S7 | 1.828 |
| S7-C8 | 1.751 |
| C8-C9 | 1.531 |
| C9-C10 | 1.561 |
| C10-C11 | 1.525 |
| C11-O12 | 1.432 |
| C6-S13 | 1.847 |
| S13-C14 | 1.808 |
| C14-O15 | 1.408 |
| O15-C1 | 1.443 |
| C14-C3 | 1.514 |
| C11-C8 | 1.474 |
| O12-C8 | 1.437 |

| angle | value (degrees) |
| --- | --- |
| C2-C1-O15 | 107.0 |
| C1-C2-C3 | 101.4 |
| C2-C3-C4 | 119.6 |
| C2-C3-C14 | 99.2 |
| C4-C3-C14 | 111.5 |
| C3-C4-N5 | 111.7 |
| C4-N5-C6 | 116.5 |
| N5-C6-S7 | 111.7 |
| N5-C6-S13 | 117.5 |
| S7-C6-S13 | 106.5 |
| C6-S7-C8 | 99.7 |
| S7-C8-C9 | 129.2 |
| S7-C8-C11 | 128.9 |
| S7-C8-O12 | 120.3 |

**C#C[C@H]1CN(C)CCO1**

| bond | length (Å) |
| --- | --- |
| C1#C2 | 1.204 |
| C2-C3 | 1.461 |
| C3-C4 | 1.524 |
| C4-N5 | 1.453 |
| N5-C6 | 1.450 |
| N5-C7 | 1.455 |
| C7-C8 | 1.513 |
| C8-O9 | 1.419 |
| O9-C3 | 1.419 |

| angle | value (degrees) |
| --- | --- |
| C1-C2-C3 | 177.7 |
| C2-C3-C4 | 111.0 |
| C2-C3-O9 | 108.5 |
| C4-C3-O9 | 110.5 |
| C3-C4-N5 | 109.5 |
| C4-N5-C6 | 110.6 |
| C4-N5-C7 | 109.5 |
| C6-N5-C7 | 111.0 |
| N5-C7-C8 | 109.5 |
| C7-C8-O9 | 111.0 |
| C8-O9-C3 | 110.1 |

**O=C(Nc1cnc(/C=N/O)c(O)c1)Nc1nn[nH]n1**

| bond | length (Å) |
| --- | --- |
| O1=C2 | 1.212 |
| C2-N3 | 1.360 |
| N3-C4 | 1.398 |
| C4:C5 | 1.405 |
| C5:N6 | 1.319 |
| N6:C7 | 1.343 |
| C7-C8 | 1.455 |
| C8=N9 | 1.281 |
| N9-O10 | 1.394 |
| C7:C11 | 1.404 |
| C11-O12 | 1.343 |
| C11:C13 | 1.393 |
| C2-N14 | 1.400 |
| N14-C15 | 1.367 |
| C15:N16 | 1.353 |
| N16:N17 | 1.314 |
| N17:N18 | 1.306 |
| N18:N19 | 1.328 |
| C13:C4 | 1.386 |
| N19:C15 | 1.329 |

| angle | value (degrees) |
| --- | --- |
| O1-C2-N3 | 126.2 |
| O1-C2-N14 | 118.8 |
| N3-C2-N14 | 115.0 |
| C2-N3-C4 | 126.3 |
| N3-C4-C5 | 116.2 |
| N3-C4-C13 | 125.0 |
| C5-C4-C13 | 118.9 |
| C4-C5-N6 | 123.2 |
| C5-N6-C7 | 118.7 |
| N6-C7-C8 | 115.1 |
| N6-C7-C11 | 121.8 |
| C8-C7-C11 | 123.1 |
| C7-C8-N9 | 120.9 |
| C8-N9-O10 | 111.4 |

**O=C(Nc1cnc(/C=N\O)c(O)c1)Nc1nn[nH]n1**

| bond | length (Å) |
| --- | --- |
| O1=C2 | 1.212 |
| C2-N3 | 1.361 |
| N3-C4 | 1.398 |
| C4:C5 | 1.405 |
| C5:N6 | 1.316 |
| N6:C7 | 1.348 |
| C7-C8 | 1.472 |
| C8=N9 | 1.279 |
| N9-O10 | 1.415 |
| C7:C11 | 1.402 |
| C11-O12 | 1.345 |
| C11:C13 | 1.397 |
| C2-N14 | 1.400 |
| N14-C15 | 1.367 |
| C15:N16 | 1.353 |
| N16:N17 | 1.314 |
| N17:N18 | 1.306 |
| N18:N19 | 1.328 |
| C13:C4 | 1.383 |
| N19:C15 | 1.329 |

| angle | value (degrees) |
| --- | --- |
| O1-C2-N3 | 126.2 |
| O1-C2-N14 | 118.8 |
| N3-C2-N14 | 115.1 |
| C2-N3-C4 | 126.1 |
| N3-C4-C5 | 116.4 |
| N3-C4-C13 | 125.2 |
| C5-C4-C13 | 118.4 |
| C4-C5-N6 | 123.0 |
| C5-N6-C7 | 119.5 |
| N6-C7-C8 | 111.8 |
| N6-C7-C11 | 121.0 |
| C8-C7-C11 | 127.0 |
| C7-C8-N9 | 132.9 |
| C8-N9-O10 | 112.4 |